Relaxed molecules: computed positions (Å); atoms in the order of the SMILES, hydrogens last

**O=C(O)N(Cc1ccccc1)c1cccs1**

{"atoms": ["O", "C", "O", "N", "C", "C", "C", "C", "C", "C", "C", "C", "C", "C", "C", "S", "H", "H", "H", "H", "H", "H", "H", "H", "H", "H", "H"],
 "positions": [[-2.435, -2.643, -0.506], [-1.459, -2.333, 0.138], [-1.263, -2.748, 1.41], [-0.446, -1.542, -0.31], [0.705, -1.215, 0.519], [0.653, 0.168, 1.127], [1.838, 0.761, 1.556], [1.825, 2.017, 2.152], [0.621, 2.696, 2.317], [-0.562, 2.11, 1.885], [-0.547, 0.851, 1.294], [-0.51, -0.957, -1.587], [0.393, -0.05, -2.079], [0.083, 0.349, -3.406], [-1.037, -0.258, -3.885], [-1.746, -1.32, -2.74], [-2.03, -3.299, 1.606], [0.765, -1.961, 1.305], [1.598, -1.315, -0.099], [2.778, 0.239, 1.423], [2.751, 2.467, 2.48], [0.609, 3.675, 2.774], [-1.5, 2.634, 2.004], [-1.472, 0.409, 0.949], [1.225, 0.34, -1.514], [0.669, 1.062, -3.967], [-1.503, -0.133, -4.847]]}

Bonds of each atom but hydrogen, with their lengths:
O1: C2 1.210
C2: O1 1.210, O3 1.352, N4 1.361
O3: C2 1.352, H17 0.965
N4: C2 1.361, C5 1.456, C12 1.406
C5: N4 1.456, C6 1.512, H18 1.085, H19 1.091
C6: C5 1.512, C7 1.393, C11 1.391
C7: C6 1.393, C8 1.390, H20 1.083
C8: C7 1.390, C9 1.392, H21 1.081
C9: C8 1.392, C10 1.389, H22 1.080
C10: C9 1.389, C11 1.391, H23 1.081
C11: C6 1.391, C10 1.391, H24 1.082
C12: N4 1.406, C13 1.371, S16 1.729
C13: C12 1.371, C14 1.420, H25 1.079
C14: C13 1.420, C15 1.361, H26 1.080
C15: C14 1.361, S16 1.715, H27 1.076
S16: C12 1.729, C15 1.715

**N#CCC[C@@](N)(O)c1ccco1**

{"atoms": ["N", "C", "C", "C", "C", "N", "O", "C", "C", "C", "C", "O", "H", "H", "H", "H", "H", "H", "H", "H", "H", "H"],
 "positions": [[-3.814, 2.335, -0.13], [-2.81, 1.839, 0.158], [-1.549, 1.186, 0.508], [-1.543, -0.278, 0.071], [-0.24, -1.002, 0.422], [-0.043, -0.978, 1.841], [-0.343, -2.356, -0.024], [0.937, -0.345, -0.232], [1.956, 0.432, 0.208], [2.732, 0.766, -0.952], [2.119, 0.17, -2.001], [1.015, -0.513, -1.582], [-0.734, 1.731, 0.031], [-1.4, 1.259, 1.584], [-2.362, -0.821, 0.545], [-1.693, -0.343, -1.007], [-0.833, -1.422, 2.291], [0.779, -1.521, 2.075], [-0.241, -2.369, -0.98], [2.124, 0.734, 1.226], [3.622, 1.367, -0.995], [2.325, 0.127, -3.054]]}

Bonds of each atom but hydrogen, with their lengths:
N1: C2 1.156
C2: N1 1.156, C3 1.463
C3: C2 1.463, C4 1.528, H13 1.090, H14 1.089
C4: C3 1.528, C5 1.531, H15 1.091, H16 1.090
C5: C4 1.531, N6 1.433, O7 1.429, C8 1.498
N6: C5 1.433, H17 1.012, H18 1.013
O7: C5 1.429, H19 0.962
C8: C5 1.498, C9 1.355, O12 1.363
C9: C8 1.355, C10 1.435, H20 1.075
C10: C9 1.435, C11 1.353, H21 1.075
C11: C10 1.353, O12 1.364, H22 1.074
O12: C8 1.363, C11 1.364

**C[Si](C)(C)CC[C@@H](Cl)[C@@H]1CO1**

{"atoms": ["C", "Si", "C", "C", "C", "C", "C", "Cl", "C", "C", "O", "H", "H", "H", "H", "H", "H", "H", "H", "H", "H", "H", "H", "H", "H", "H", "H", "H"],
 "positions": [[-1.23, -2.303, 1.008], [-0.019, -1.965, -0.376], [-0.943, -1.867, -1.999], [1.253, -3.329, -0.453], [0.859, -0.335, -0.063], [-0.069, 0.875, 0.006], [0.646, 2.192, 0.249], [1.706, 2.606, -1.143], [-0.312, 3.33, 0.439], [-0.015, 4.415, 1.364], [-0.925, 3.368, 1.729], [-0.728, -2.335, 1.976], [-1.727, -3.264, 0.861], [-2.005, -1.537, 1.058], [-1.714, -1.096, -1.975], [-0.267, -1.638, -2.824], [-1.434, -2.816, -2.224], [0.781, -4.295, -0.642], [1.975, -3.15, -1.251], [1.806, -3.407, 0.485], [1.422, -0.415, 0.873], [1.599, -0.183, -0.854], [-0.781, 0.761, 0.828], [-0.652, 0.969, -0.914], [1.299, 2.121, 1.117], [-0.986, 3.515, -0.391], [0.928, 4.404, 1.897], [-0.472, 5.384, 1.217]]}

Bonds of each atom but hydrogen, with their lengths:
C1: Si2 1.870, H12 1.091, H13 1.092, H14 1.091
Si2: C1 1.870, C3 1.870, C4 1.867, C5 1.878
C3: Si2 1.870, H15 1.091, H16 1.091, H17 1.092
C4: Si2 1.867, H18 1.092, H19 1.091, H20 1.092
C5: Si2 1.878, C6 1.526, H21 1.095, H22 1.094
C6: C5 1.526, C7 1.518, H23 1.093, H24 1.093
C7: C6 1.518, Cl8 1.798, C9 1.500, H25 1.089
Cl8: C7 1.798
C9: C7 1.500, C10 1.456, O11 1.429, H26 1.085
C10: C9 1.456, O11 1.434, H27 1.083, H28 1.081
O11: C9 1.429, C10 1.434

C7 [C@@H]: H25, Cl8, C9 clockwise seen from C6

**COC[C@@H](OC(C)=O)[S@](C)=O**

{"atoms": ["C", "O", "C", "C", "O", "C", "C", "O", "S", "C", "O", "H", "H", "H", "H", "H", "H", "H", "H", "H", "H", "H", "H"],
 "positions": [[1.174, 2.782, 1.681], [1.127, 1.625, 0.874], [-0.201, 1.263, 0.585], [-0.157, 0.003, -0.237], [0.225, -1.075, 0.608], [0.586, -2.197, -0.053], [1.005, -3.273, 0.895], [0.556, -2.281, -1.255], [-1.838, -0.359, -0.925], [-1.455, 0.171, -2.598], [-2.776, 0.644, -0.362], [0.696, 3.629, 1.18], [2.221, 3.01, 1.855], [0.675, 2.613, 2.638], [-0.714, 2.044, 0.016], [-0.778, 1.09, 1.498], [0.553, 0.092, -1.055], [1.371, -4.125, 0.334], [0.15, -3.567, 1.502], [1.774, -2.896, 1.565], [-2.379, 0.095, -3.164], [-0.697, -0.495, -3.005], [-1.115, 1.205, -2.577]]}

Bonds of each atom but hydrogen, with their lengths:
C1: O2 1.411, H12 1.094, H13 1.086, H14 1.092
O2: C1 1.411, C3 1.406
C3: O2 1.406, C4 1.505, H15 1.094, H16 1.094
C4: C3 1.505, O5 1.422, S9 1.852, H17 1.087
O5: C4 1.422, C6 1.351
C6: O5 1.351, C7 1.494, O8 1.205
C7: C6 1.494, H18 1.084, H19 1.089, H20 1.087
O8: C6 1.205
S9: C4 1.852, C10 1.796, O11 1.484
C10: S9 1.796, H21 1.086, H22 1.088, H23 1.089
O11: S9 1.484

C4 [C@@H]: H17, O5, S9 clockwise seen from C3

**CO[C@@H](O)/C=C/C(=O)S**

{"atoms": ["C", "O", "C", "O", "C", "C", "C", "O", "S", "H", "H", "H", "H", "H", "H", "H", "H"],
 "positions": [[-0.679, 2.143, -1.791], [-0.388, 1.239, -0.738], [0.318, 0.121, -1.174], [1.616, 0.445, -1.614], [0.374, -0.885, -0.066], [-0.188, -0.715, 1.132], [-0.051, -1.762, 2.172], [0.531, -2.807, 2.026], [-0.857, -1.301, 3.696], [0.235, 2.509, -2.257], [-1.301, 1.66, -2.549], [-1.223, 2.971, -1.35], [-0.166, -0.313, -2.055], [2.115, 0.74, -0.846], [0.93, -1.791, -0.274], [-0.749, 0.178, 1.366], [-0.517, -2.433, 4.322]]}

Bonds of each atom but hydrogen, with their lengths:
C1: O2 1.418, H10 1.089, H11 1.093, H12 1.084
O2: C1 1.418, C3 1.392
C3: O2 1.392, O4 1.408, C5 1.498, H13 1.095
O4: C3 1.408, H14 0.962
C5: C3 1.498, C6 1.334, H15 1.083
C6: C5 1.334, C7 1.482, H16 1.080
C7: C6 1.482, O8 1.205, S9 1.785
O8: C7 1.205
S9: C7 1.785, H17 1.337

C3 [C@@H]: H13, O4, C5 clockwise seen from O2
C5=C6 E: C3 and C7 on opposite sides

**CC(C)(C)CC(=O)C(=O)CCO**

{"atoms": ["C", "C", "C", "C", "C", "C", "O", "C", "O", "C", "C", "O", "H", "H", "H", "H", "H", "H", "H", "H", "H", "H", "H", "H", "H", "H", "H", "H"],
 "positions": [[0.688, -1.599, 0.132], [1.123, -0.707, 1.293], [0.275, -1.015, 2.525], [2.592, -0.972, 1.609], [0.992, 0.788, 0.916], [-0.391, 1.144, 0.456], [-1.299, 1.443, 1.201], [-0.673, 1.119, -1.058], [0.252, 1.075, -1.844], [-2.115, 1.167, -1.476], [-2.273, 1.224, -2.984], [-1.777, 0.058, -3.615], [1.243, -1.363, -0.777], [0.865, -2.645, 0.38], [-0.377, -1.493, -0.084], [0.391, -2.064, 2.801], [0.586, -0.404, 3.373], [-0.782, -0.826, 2.346], [2.733, -2.011, 1.911], [3.219, -0.784, 0.736], [2.938, -0.334, 2.422], [1.701, 1.019, 0.12], [1.216, 1.396, 1.792], [-2.608, 0.281, -1.069], [-2.586, 2.021, -0.985], [-1.781, 2.117, -3.374], [-3.329, 1.285, -3.237], [-0.822, 0.081, -3.512]]}

Bonds of each atom but hydrogen, with their lengths:
C1: C2 1.527, H13 1.091, H14 1.089, H15 1.092
C2: C1 1.527, C3 1.527, C4 1.526, C5 1.547
C3: C2 1.527, H16 1.091, H17 1.090, H18 1.089
C4: C2 1.526, H19 1.091, H20 1.091, H21 1.090
C5: C2 1.547, C6 1.500, H22 1.091, H23 1.090
C6: C5 1.500, O7 1.212, C8 1.540
O7: C6 1.212
C8: C6 1.540, O9 1.215, C10 1.502
O9: C8 1.215
C10: C8 1.502, C11 1.517, H24 1.093, H25 1.092
C11: C10 1.517, O12 1.416, H26 1.092, H27 1.088
O12: C11 1.416, H28 0.961

**CSCSCc1ccc(F)cc1**

{"atoms": ["C", "S", "C", "S", "C", "C", "C", "C", "C", "F", "C", "C", "H", "H", "H", "H", "H", "H", "H", "H", "H", "H", "H"],
 "positions": [[0.457, -3.832, 1.252], [0.928, -2.108, 1.459], [-0.689, -1.335, 1.259], [-1.468, -1.52, -0.357], [-0.252, -0.643, -1.379], [-0.053, 0.787, -0.975], [-1.057, 1.735, -1.185], [-0.881, 3.057, -0.804], [0.313, 3.417, -0.199], [0.487, 4.695, 0.174], [1.325, 2.508, 0.034], [1.131, 1.186, -0.36], [-0.175, -4.16, 2.074], [-0.06, -3.965, 0.304], [1.375, -4.415, 1.249], [-1.393, -1.747, 1.98], [-0.547, -0.277, 1.479], [0.69, -1.188, -1.337], [-0.648, -0.718, -2.392], [-1.988, 1.431, -1.645], [-1.645, 3.803, -0.964], [2.238, 2.83, 0.511], [1.91, 0.456, -0.183]]}

Bonds of each atom but hydrogen, with their lengths:
C1: S2 1.799, H13 1.088, H14 1.088, H15 1.087
S2: C1 1.799, C3 1.803
C3: S2 1.803, S4 1.803, H16 1.089, H17 1.090
S4: C3 1.803, C5 1.814
C5: S4 1.814, C6 1.499, H18 1.089, H19 1.090
C6: C5 1.499, C7 1.397, C12 1.393
C7: C6 1.397, C8 1.387, H20 1.082
C8: C7 1.387, C9 1.386, H21 1.080
C9: C8 1.386, F10 1.343, C11 1.380
F10: C9 1.343
C11: C9 1.380, C12 1.393, H22 1.079
C12: C6 1.393, C11 1.393, H23 1.082

**CO[C@@](O)(CF)Cc1ccc(C)cc1**

{"atoms": ["C", "O", "C", "O", "C", "F", "C", "C", "C", "C", "C", "C", "C", "C", "H", "H", "H", "H", "H", "H", "H", "H", "H", "H", "H", "H", "H", "H", "H"],
 "positions": [[-2.326, 2.499, 0.292], [-1.581, 1.368, 0.717], [-0.275, 1.633, 1.154], [0.512, 2.202, 0.139], [-0.228, 2.675, 2.261], [-1.049, 2.291, 3.304], [0.279, 0.287, 1.626], [0.467, -0.678, 0.489], [1.705, -0.799, -0.139], [1.877, -1.651, -1.228], [0.817, -2.406, -1.717], [0.999, -3.349, -2.873], [-0.424, -2.284, -1.085], [-0.599, -1.436, -0.002], [-3.191, 2.11, -0.237], [-2.67, 3.087, 1.144], [-1.743, 3.126, -0.38], [0.686, 1.51, -0.508], [0.79, 2.766, 2.633], [-0.565, 3.641, 1.891], [1.236, 0.473, 2.114], [-0.412, -0.111, 2.368], [2.548, -0.227, 0.232], [2.849, -1.728, -1.699], [0.144, -3.31, -3.547], [1.893, -3.106, -3.442], [1.094, -4.377, -2.523], [-1.263, -2.862, -1.451], [-1.569, -1.345, 0.464]]}

Bonds of each atom but hydrogen, with their lengths:
C1: O2 1.419, H15 1.086, H16 1.091, H17 1.088
O2: C1 1.419, C3 1.402
C3: O2 1.402, O4 1.405, C5 1.521, C7 1.530
O4: C3 1.405, H18 0.963
C5: C3 1.521, F6 1.382, H19 1.088, H20 1.088
F6: C5 1.382
C7: C3 1.530, C8 1.503, H21 1.090, H22 1.089
C8: C7 1.503, C9 1.393, C14 1.397
C9: C8 1.393, C10 1.393, H23 1.084
C10: C9 1.393, C11 1.390, H24 1.083
C11: C10 1.390, C12 1.503, C13 1.398
C12: C11 1.503, H25 1.089, H26 1.087, H27 1.090
C13: C11 1.398, C14 1.387, H28 1.083
C14: C8 1.397, C13 1.387, H29 1.080